# Bond dissociation enthalpy by substituent, calculated (isolated molecules, 298.15 K, ±2 kJ/mol)

substituent: molecule; product; bond dissociation enthalpy (kJ/mol)
methylthio: CSc1c[nH]c2cc(C(F)(F)F)ccc12; CSc1[c][nH]c2cc(C(F)(F)F)ccc12 + [H]; 494.7
carbamoyl: NC(=O)c1c[nH]c2cc(C(F)(F)F)ccc12; NC(=O)c1[c][nH]c2cc(C(F)(F)F)ccc12 + [H]; 496.0
H: FC(F)(F)c1ccc2cc[nH]c2c1; FC(F)(F)c1ccc2c[c][nH]c2c1 + [H]; 498.9
ethynyl: C#Cc1c[nH]c2cc(C(F)(F)F)ccc12; C#Cc1[c][nH]c2cc(C(F)(F)F)ccc12 + [H]; 503.7
bromo: FC(F)(F)c1ccc2c(Br)c[nH]c2c1; FC(F)(F)c1ccc2c(Br)[c][nH]c2c1 + [H]; 506.2

vinyl: C=CCSSCOC(F)(F)F; C=C[CH]SSCOC(F)(F)F + [H]; 352.7
formyl: O=CCSSCOC(F)(F)F; O=C[CH]SSCOC(F)(F)F + [H]; 362.7
2-oxopropyl: CC(=O)CCSSCOC(F)(F)F; CC(=O)C[CH]SSCOC(F)(F)F + [H]; 396.8
propargyl: C#CCCSSCOC(F)(F)F; C#CC[CH]SSCOC(F)(F)F + [H]; 401.7
H: CSSCOC(F)(F)F; [CH2]SSCOC(F)(F)F + [H]; 403.2

phenyl: CSCOCc1ccccc1; CSC[O] + [CH2]c1ccccc1; 304.0
methoxycarbonyl: COC(=O)COCSC; [CH2]C(=O)OC + CSC[O]; 329.0
chloro: CSCOCCl; CSC[O] + [CH2]Cl; 357.3
tert-butyl: CSCOCC(C)(C)C; CSC[O] + [CH2]C(C)(C)C; 361.9
methoxy: COCOCSC; [CH2]OC + CSC[O]; 367.4